A relaxed molecule: calculated positions (Å); atoms in the order of the SMILES, hydrogens last

{"atoms": ["C", "C", "C", "C", "C", "C", "C", "C", "C", "C", "C", "C", "C", "C", "H", "H", "H", "H", "H", "H", "H", "H", "H", "H", "H", "H", "H", "H", "H", "H", "H", "H"],
 "positions": [[-0.898, -1.679, -0.444], [0.217, -0.896, 0.183], [1.254, -0.367, -0.48], [1.54, -0.418, -1.936], [2.95, -0.875, -2.396], [2.888, 0.189, -3.511], [1.813, 0.918, -2.678], [0.097, -0.715, 1.675], [-1.105, 0.115, 2.065], [-1.246, 1.414, 1.575], [-2.343, 2.19, 1.925], [-3.322, 1.675, 2.771], [-3.194, 0.383, 3.261], [-2.091, -0.391, 2.908], [-0.925, -2.69, -0.03], [-0.807, -1.757, -1.524], [-1.86, -1.216, -0.214], [1.993, 0.176, 0.106], [0.784, -0.983, -2.48], [3.078, -1.919, -2.674], [3.695, -0.613, -1.643], [2.465, -0.223, -4.426], [3.8, 0.729, -3.753], [2.265, 1.64, -1.998], [0.98, 1.388, -3.196], [0.016, -1.693, 2.157], [1.005, -0.242, 2.054], [-0.491, 1.812, 0.909], [-2.436, 3.196, 1.54], [-4.177, 2.279, 3.043], [-3.95, -0.026, 3.917], [-1.996, -1.398, 3.293]]}

Bonds of each atom but hydrogen, with their lengths:
C1: C2 1.500, H15 1.093, H16 1.087, H17 1.092
C2: C1 1.500, C3 1.340, C8 1.508
C3: C2 1.340, C4 1.485, H18 1.088
C4: C3 1.485, C5 1.552, C7 1.552, H19 1.089
C5: C4 1.552, C6 1.542, H20 1.088, H21 1.091
C6: C5 1.542, C7 1.543, H22 1.089, H23 1.087
C7: C4 1.552, C6 1.543, H24 1.090, H25 1.088
C8: C2 1.508, C9 1.512, H26 1.093, H27 1.092
C9: C8 1.512, C10 1.395, C14 1.392
C10: C9 1.395, C11 1.389, H28 1.083
C11: C10 1.389, C12 1.393, H29 1.081
C12: C11 1.393, C13 1.388, H30 1.082
C13: C12 1.388, C14 1.393, H31 1.081
C14: C9 1.392, C13 1.393, H32 1.082

Double bond: C2=C3
Aromatic bonds: C9:C10, C9:C14, C10:C11, C11:C12, C12:C13, C13:C14

SMILES: C/C(=C\C1CCC1)Cc1ccccc1